Enthalpies of homolysis (calculated, gas phase, 298.15 K, machine-learned potential, ±0.02 eV)

**C=CCC=COCC(=C)B(O)O**

{"bond": "B-O", "radicals_formed": "C=CCC=COCC(=C)[B]O + [OH] (hydroxyl radical)", "enthalpy_of_homolysis_ev": 6.514}
{"bond": "O-H", "radicals_formed": "C=CCC=COCC(=C)B([O])O + [H] (hydrogen atom)", "enthalpy_of_homolysis_ev": 5.043}
{"bond": "C-B", "radicals_formed": "C=[C]COC=CCC=C + O[B]O", "enthalpy_of_homolysis_ev": 5.027}
{"bond": "C-H", "radicals_formed": "[CH]=CCC=COCC(=C)B(O)O + [H] (hydrogen atom)", "enthalpy_of_homolysis_ev": 4.846}
{"bond": "C-H", "radicals_formed": "C=CC[C]=COCC(=C)B(O)O + [H] (hydrogen atom)", "enthalpy_of_homolysis_ev": 4.774}
{"bond": "C-H", "radicals_formed": "C=CCC=[C]OCC(=C)B(O)O + [H] (hydrogen atom)", "enthalpy_of_homolysis_ev": 4.772}
{"bond": "C-H", "radicals_formed": "[CH]=C(COC=CCC=C)B(O)O + [H] (hydrogen atom)", "enthalpy_of_homolysis_ev": 4.765}
{"bond": "C-H", "radicals_formed": "C=[C]CC=COCC(=C)B(O)O + [H] (hydrogen atom)", "enthalpy_of_homolysis_ev": 4.699}
{"bond": "C-O", "radicals_formed": "[CH]=CCC=C + C=C(C[O])B(O)O", "enthalpy_of_homolysis_ev": 4.338}
{"bond": "C-C", "radicals_formed": "[CH2]OC=CCC=C + C=[C]B(O)O", "enthalpy_of_homolysis_ev": 4.058}
{"bond": "C-C", "radicals_formed": "[CH2]C=C (allyl radical) + [CH]=COCC(=C)B(O)O", "enthalpy_of_homolysis_ev": 3.785}
{"bond": "C-C", "radicals_formed": "[CH]=C (vinyl radical) + [CH2]C=COCC(=C)B(O)O", "enthalpy_of_homolysis_ev": 3.679}
{"bond": "C-H", "radicals_formed": "C=CCC=CO[CH]C(=C)B(O)O + [H] (hydrogen atom)", "enthalpy_of_homolysis_ev": 3.603}
{"bond": "C-H", "radicals_formed": "C=C[CH]C=COCC(=C)B(O)O + [H] (hydrogen atom)", "enthalpy_of_homolysis_ev": 3.238}
{"bond": "C-O", "radicals_formed": "C=CCC=C[O] + [CH2]C(=C)B(O)O", "enthalpy_of_homolysis_ev": 2.209}

**COC(=O)CC=COP(=O)(OC)OC**

{"bond": "O-P", "radicals_formed": "COC(=O)CC=CO[P](=O)OC + C[O] (methoxy radical)", "enthalpy_of_homolysis_ev": 4.930}
{"bond": "C-H", "radicals_formed": "COC(=O)C[C]=COP(=O)(OC)OC + [H] (hydrogen atom)", "enthalpy_of_homolysis_ev": 4.909}
{"bond": "C-H", "radicals_formed": "COC(=O)CC=[C]OP(=O)(OC)OC + [H] (hydrogen atom)", "enthalpy_of_homolysis_ev": 4.856}
{"bond": "C-O", "radicals_formed": "[CH]=CCC(=O)OC + COP([O])(=O)OC", "enthalpy_of_homolysis_ev": 4.537}
{"bond": "C-H", "radicals_formed": "[CH2]OP(=O)(OC)OC=CCC(=O)OC + [H] (hydrogen atom)", "enthalpy_of_homolysis_ev": 4.392}
{"bond": "C-C", "radicals_formed": "[CH2]C(=O)OC + [CH]=COP(=O)(OC)OC", "enthalpy_of_homolysis_ev": 4.363}
{"bond": "C-O", "radicals_formed": "C[O] (methoxy radical) + COP(=O)(OC)OC=CC[C]=O", "enthalpy_of_homolysis_ev": 4.350}
{"bond": "C-H", "radicals_formed": "[CH2]OC(=O)CC=COP(=O)(OC)OC + [H] (hydrogen atom)", "enthalpy_of_homolysis_ev": 4.318}
{"bond": "C-O", "radicals_formed": "COC(=O)CC=COP([O])(=O)OC + [CH3] (methyl radical)", "enthalpy_of_homolysis_ev": 3.992}
{"bond": "C-O", "radicals_formed": "[CH3] (methyl radical) + COP(=O)(OC)OC=CCC([O])=O", "enthalpy_of_homolysis_ev": 3.790}
{"bond": "O-P", "radicals_formed": "COC(=O)CC=C[O] + CO[P](=O)OC", "enthalpy_of_homolysis_ev": 3.782}
{"bond": "C-H", "radicals_formed": "COC(=O)[CH]C=COP(=O)(OC)OC + [H] (hydrogen atom)", "enthalpy_of_homolysis_ev": 3.534}
{"bond": "C-C", "radicals_formed": "CO[C]=O + [CH2]C=COP(=O)(OC)OC", "enthalpy_of_homolysis_ev": 3.409}